Molecules relaxed and distorted: computed positions (Å); atoms in the order of the SMILES, hydrogens last

O=[N+]([O-])c1ccc([C@@H]2CC[C@H](CCl)C2)cc1:

0.59 eV higher:
{"atoms": ["O", "N", "O", "C", "C", "C", "C", "C", "C", "C", "C", "C", "Cl", "C", "C", "C", "H", "H", "H", "H", "H", "H", "H", "H", "H", "H", "H", "H", "H", "H"],
 "positions": [[5.07, 1.7, 1.6], [4.83, 0.53, 1.35], [5.64, -0.38, 1.45], [3.47, 0.2, 0.91], [2.53, 1.22, 0.79], [1.25, 0.89, 0.37], [0.91, -0.43, 0.08], [-0.49, -0.9, -0.41], [-0.92, -0.05, -1.67], [-2.43, -0.3, -1.72], [-2.89, -0.33, -0.24], [-3.79, 0.83, 0.15], [-3.02, 2.42, -0.16], [-1.59, -0.39, 0.6], [1.88, -1.43, 0.21], [3.16, -1.12, 0.63], [2.82, 2.23, 1.02], [0.52, 1.67, 0.28], [-0.53, -1.85, -0.57], [-0.4, -0.42, -2.55], [-0.72, 1.01, -1.57], [-2.63, -1.26, -2.18], [-2.95, 0.46, -2.29], [-3.48, -1.23, -0.06], [-4.03, 0.81, 1.21], [-4.7, 0.83, -0.44], [-1.67, -1.09, 1.43], [-1.38, 0.59, 1.02], [1.62, -2.45, -0.01], [3.92, -1.88, 0.74]]}

Relaxed:
{"atoms": ["O", "N", "O", "C", "C", "C", "C", "C", "C", "C", "C", "C", "Cl", "C", "C", "C", "H", "H", "H", "H", "H", "H", "H", "H", "H", "H", "H", "H", "H", "H"],
 "positions": [[5.07, 1.7, 1.6], [4.83, 0.53, 1.35], [5.64, -0.38, 1.45], [3.47, 0.2, 0.91], [2.53, 1.22, 0.79], [1.25, 0.89, 0.37], [0.91, -0.43, 0.08], [-0.48, -0.77, -0.39], [-0.92, -0.05, -1.67], [-2.43, -0.3, -1.72], [-2.89, -0.33, -0.24], [-3.79, 0.83, 0.15], [-3.02, 2.42, -0.16], [-1.59, -0.39, 0.6], [1.88, -1.43, 0.21], [3.16, -1.12, 0.63], [2.82, 2.23, 1.02], [0.52, 1.67, 0.28], [-0.53, -1.85, -0.57], [-0.4, -0.42, -2.55], [-0.72, 1.01, -1.57], [-2.63, -1.26, -2.18], [-2.95, 0.46, -2.29], [-3.48, -1.23, -0.06], [-4.03, 0.81, 1.21], [-4.7, 0.83, -0.44], [-1.67, -1.09, 1.43], [-1.38, 0.59, 1.02], [1.62, -2.45, -0.01], [3.92, -1.88, 0.74]]}

CC(C)C[C@@H](O)[C@H](O)C1CC1:

0.45 eV higher:
{"atoms": ["C", "C", "C", "C", "C", "O", "C", "O", "C", "C", "C", "H", "H", "H", "H", "H", "H", "H", "H", "H", "H", "H", "H", "H", "H", "H", "H", "H", "H"],
 "positions": [[-0.15, -0.78, -2.85], [0.85, 0.09, -2.12], [0.99, 1.45, -2.84], [0.54, 0.33, -0.68], [0.43, -0.96, 0.19], [1.68, -1.61, 0.03], [0.16, -0.67, 1.63], [0.24, -1.94, 2.29], [-1.16, -0.03, 1.89], [-1.46, 0.56, 3.26], [-1.26, 1.44, 2.06], [-1.16, -0.34, -2.81], [0.1, -0.93, -3.92], [-0.24, -1.82, -2.4], [1.83, -0.41, -2.15], [0.01, 1.97, -2.84], [1.75, 2.06, -2.35], [1.23, 1.29, -3.88], [1.26, 0.96, -0.2], [-0.48, 0.84, -0.6], [-0.37, -1.61, -0.2], [1.66, -2.31, 0.68], [0.97, -0.04, 2.03], [-0.03, -1.83, 3.16], [-1.99, -0.57, 1.47], [-0.58, 0.59, 3.95], [-2.37, 0.43, 3.7], [-2.15, 1.95, 1.65], [-0.37, 1.99, 1.9]]}

Relaxed:
{"atoms": ["C", "C", "C", "C", "C", "O", "C", "O", "C", "C", "C", "H", "H", "H", "H", "H", "H", "H", "H", "H", "H", "H", "H", "H", "H", "H", "H", "H", "H"],
 "positions": [[-0.17, -0.79, -2.84], [0.86, 0.09, -2.13], [0.99, 1.43, -2.84], [0.5, 0.32, -0.67], [0.43, -0.95, 0.16], [1.67, -1.63, 0.01], [0.17, -0.68, 1.63], [0.27, -1.96, 2.26], [-1.16, -0.05, 1.9], [-1.4, 0.57, 3.25], [-1.27, 1.44, 2.04], [-1.17, -0.34, -2.77], [0.08, -0.9, -3.9], [-0.21, -1.79, -2.41], [1.82, -0.42, -2.16], [0.03, 1.96, -2.83], [1.73, 2.06, -2.37], [1.28, 1.29, -3.89], [1.24, 0.98, -0.22], [-0.47, 0.83, -0.61], [-0.39, -1.59, -0.2], [1.67, -2.33, 0.67], [0.96, -0.03, 2.01], [-0.01, -1.86, 3.18], [-2.01, -0.56, 1.45], [-0.57, 0.56, 3.95], [-2.37, 0.46, 3.7], [-2.15, 1.92, 1.66], [-0.35, 2.01, 1.93]]}

OCCSSCS:

0.19 eV higher:
{"atoms": ["O", "C", "C", "S", "S", "C", "S", "H", "H", "H", "H", "H", "H", "H", "H"],
 "positions": [[1.29, -0.65, -1.22], [1.48, -0.69, 0.17], [1.52, 0.67, 0.77], [0.08, 1.72, 0.38], [-1.41, 0.63, 1.31], [-2.06, -0.44, -0.01], [-2.84, 0.43, -1.4], [0.63, -0.04, -1.43], [0.75, -1.27, 0.65], [2.42, -1.23, 0.31], [1.68, 0.64, 1.88], [2.37, 1.28, 0.33], [-1.29, -1.1, -0.37], [-2.83, -1.01, 0.45], [-1.77, 1.14, -1.78]]}

Relaxed:
{"atoms": ["O", "C", "C", "S", "S", "C", "S", "H", "H", "H", "H", "H", "H", "H", "H"],
 "positions": [[1.32, -0.68, -1.25], [1.5, -0.7, 0.15], [1.54, 0.68, 0.75], [0.06, 1.68, 0.4], [-1.43, 0.64, 1.32], [-2.07, -0.42, -0.01], [-2.85, 0.43, -1.39], [0.63, -0.03, -1.44], [0.71, -1.29, 0.64], [2.45, -1.21, 0.33], [1.68, 0.63, 1.83], [2.36, 1.27, 0.32], [-1.29, -1.09, -0.36], [-2.85, -1.02, 0.46], [-1.76, 1.11, -1.76]]}

CC(C)(C)/C=C/C=C/F:

Relaxed:
{"atoms": ["C", "C", "C", "C", "C", "C", "C", "C", "F", "H", "H", "H", "H", "H", "H", "H", "H", "H", "H", "H", "H", "H"],
 "positions": [[-0.83, -1.09, -1.84], [0.29, -0.57, -0.93], [1.43, -0.03, -1.81], [0.81, -1.71, -0.07], [-0.26, 0.57, -0.12], [-0.32, 0.65, 1.22], [-0.88, 1.8, 1.92], [-0.94, 1.85, 3.24], [-1.45, 2.92, 3.88], [-1.66, -1.48, -1.25], [-0.46, -1.88, -2.49], [-1.22, -0.29, -2.48], [2.25, 0.33, -1.19], [1.8, -0.82, -2.46], [1.08, 0.79, -2.43], [1.19, -2.51, -0.7], [1.62, -1.37, 0.58], [0.01, -2.12, 0.56], [-0.64, 1.41, -0.7], [0.05, -0.16, 1.83], [-1.26, 2.63, 1.34], [-0.59, 1.09, 3.92]]}

6.62 eV higher:
{"atoms": ["C", "C", "C", "C", "C", "C", "C", "C", "F", "H", "H", "H", "H", "H", "H", "H", "H", "H", "H", "H", "H", "H"],
 "positions": [[-0.88, -1.21, -1.9], [0.28, -0.49, -0.85], [1.42, -0.05, -1.86], [0.88, -1.83, -0.08], [-0.26, 0.57, -0.04], [-0.22, 0.59, 1.27], [-0.92, 1.91, 1.99], [-1.02, 1.97, 3.24], [-1.47, 2.89, 3.87], [-1.58, -1.57, -1.33], [-0.55, -1.86, -2.44], [-1.24, -0.23, -2.46], [2.24, 0.39, -1.12], [1.95, -0.81, -2.44], [1.06, 0.7, -2.4], [1.24, -2.46, -0.66], [1.53, -1.43, 0.53], [-0.05, -2.1, 0.68], [-0.58, 1.47, -0.87], [0.09, -0.12, 1.79], [-1.41, 2.61, 1.4], [-0.5, 1.03, 3.93]]}

COc1ccc(CCN=O)cc1:

Relaxed:
{"atoms": ["C", "O", "C", "C", "C", "C", "C", "C", "N", "O", "C", "C", "H", "H", "H", "H", "H", "H", "H", "H", "H", "H", "H"],
 "positions": [[-2.7, 3.09, -0.42], [-2.81, 1.68, -0.46], [-1.7, 0.97, -0.16], [-0.47, 1.53, 0.17], [0.61, 0.69, 0.46], [0.49, -0.69, 0.44], [1.67, -1.58, 0.72], [2.39, -1.93, -0.56], [3.58, -2.81, -0.43], [3.83, -3.14, 0.71], [-0.76, -1.24, 0.11], [-1.84, -0.42, -0.19], [-1.97, 3.44, -1.15], [-3.68, 3.48, -0.67], [-2.42, 3.43, 0.57], [-0.33, 2.6, 0.2], [1.56, 1.14, 0.72], [2.36, -1.09, 1.41], [1.35, -2.5, 1.21], [1.75, -2.44, -1.28], [2.76, -1.04, -1.08], [-0.88, -2.31, 0.09], [-2.8, -0.84, -0.44]]}

1.82 eV higher:
{"atoms": ["C", "O", "C", "C", "C", "C", "C", "C", "N", "O", "C", "C", "H", "H", "H", "H", "H", "H", "H", "H", "H", "H", "H"],
 "positions": [[-2.78, 3.05, -0.43], [-2.83, 1.71, -0.45], [-1.72, 0.91, -0.18], [-0.45, 1.55, 0.12], [0.59, 0.69, 0.47], [0.48, -0.69, 0.49], [1.68, -1.57, 0.71], [2.38, -1.9, -0.58], [3.62, -2.82, -0.46], [3.76, -3.13, 0.73], [-0.81, -1.19, 0.19], [-1.83, -0.45, -0.18], [-2.03, 3.47, -1.1], [-3.72, 3.47, -0.72], [-2.45, 3.39, 0.61], [-0.38, 2.57, 0.17], [1.52, 1.01, 0.74], [2.25, -1.17, 1.31], [1.36, -2.46, 1.22], [1.76, -2.42, -1.32], [2.75, -1.07, -1.11], [-0.91, -2.32, 0.07], [-2.81, -0.83, -0.41]]}

N#CCO/C=C/[N+](=O)[O-]:

Relaxed:
{"atoms": ["N", "C", "C", "O", "C", "C", "N", "O", "O", "H", "H", "H", "H"],
 "positions": [[-2.52, -1.59, -0.48], [-1.37, -1.67, -0.48], [0.1, -1.79, -0.48], [0.72, -0.75, -1.19], [0.69, 0.48, -0.64], [0.1, 0.82, 0.51], [0.21, 2.19, 0.95], [-0.32, 2.44, 2.03], [0.81, 3.0, 0.26], [0.45, -1.82, 0.55], [0.38, -2.71, -0.98], [1.23, 1.21, -1.22], [-0.48, 0.21, 1.17]]}

0.23 eV higher:
{"atoms": ["N", "C", "C", "O", "C", "C", "N", "O", "O", "H", "H", "H", "H"],
 "positions": [[-2.52, -1.58, -0.5], [-1.37, -1.69, -0.49], [0.05, -1.8, -0.46], [0.74, -0.75, -1.2], [0.71, 0.5, -0.61], [0.1, 0.83, 0.49], [0.19, 2.2, 0.96], [-0.32, 2.44, 2.02], [0.8, 3.02, 0.23], [0.48, -1.82, 0.57], [0.36, -2.73, -0.97], [1.21, 1.22, -1.2], [-0.46, 0.21, 1.16]]}